Weakest bonds (calculated, gas phase, 298.15 K, from a machine-learned potential, ±3 kJ/mol)

molecule: weakest bond; bond dissociation enthalpy (kJ/mol)
- O=C(CCc1ccccc1)CO[N+](=O)[O-]: N-O; 169